Acidities (calculated, isolated molecules, 298.15 K, ±0.5 kcal/mol)

**N#CC1COC(S)C1**

ion formed: atom; deprotonation enthalpy (kcal/mol)
- N#CC1COC([S-])C1: S; 337.3
- N#C[C-]1COC(S)C1: C; 361.0

**CC(=O)OC(CC1CC1)C(=O)NCBr**

- [CH2-]C(=O)OC(CC1CC1)C(=O)NCBr: C; 352.4
- CC(=O)O[C-](CC1CC1)C(=O)NCBr: C; 357.8

**O=C(CCl)OCF**

- O=C([CH-]Cl)OCF: C; 351.9

**OCN1C=CCC1**

- [O-]CN1C=CCC1: O; 367.0

**CS(=O)(=O)C(N)CC=O**

- CS(=O)(=O)C(N)[CH-]C=O: C; 342.7
- [CH2-]S(=O)(=O)C(N)CC=O: C; 357.7
- CS(=O)(=O)[C-](N)CC=O: C; 364.7

**CC(=O)N=CC(C)C**

- [CH2-]C(=O)N=CC(C)C: C; 364.0

**C=CCC=CC(=O)CCC**

- C=CCC=CC(=O)[CH-]CC: C; 360.6

**N#Cc1nncn1C(=O)C(C(=O)O)C(=O)C1CCc2[nH]nnc2C1**

- N#Cc1nncn1C(=O)[C-](C(=O)O)C(=O)C1CCc2[nH]nnc2C1: C; 303.4
- N#Cc1nncn1C(=O)C(C(=O)[O-])C(=O)C1CCc2[nH]nnc2C1: O; 306.8
- N#Cc1nncn1C(=O)C(C(=O)O)C(=O)C1CCc2[n-]nnc2C1: N; 327.3
- N#Cc1nncn1C(=O)C(C(=O)O)C(=O)[C-]1CCc2[nH]nnc2C1: C; 335.6

**COCC(OC(F)(F)F)(Sc1nc(F)ns1)B(O)OC(=O)OC**

- COCC(OC(F)(F)F)(Sc1nc(F)ns1)B([O-])OC(=O)OC: O; 332.4